# Computed geometry (gas phase, Å, at the energy minimum)

20
C8H9NOS
H -3.122 -0.582 2.294
H 2.807 0.208 -2.539
C -1.183 -0.073 3.062
H -2.440 -0.326 -0.087
C 0.415 -0.617 -1.618
H 1.867 1.521 -2.317
H 1.510 0.718 1.144
C -0.436 0.208 0.425
C -2.109 -0.297 2.049
S 0.574 -2.141 -1.084
N 2.029 0.729 -2.924
H 0.842 0.469 3.529
H 0.026 0.461 -3.407
C 0.121 0.293 2.744
C -1.739 -0.155 0.716
C 0.844 -0.116 -2.977
H -1.475 -0.185 4.095
O -0.073 0.419 -0.906
H 1.043 -0.972 -3.613
C 0.503 0.437 1.415
SMILES: NCC(=S)Oc1ccccc1

26
C9H9N5O2S
H -0.655 1.172 0.457
N 0.007 1.695 4.216
H 2.552 -0.869 -2.366
H 1.751 -2.506 -0.260
C 0.350 -0.414 1.215
H -3.105 -0.131 -2.933
S -1.189 3.550 3.005
C 0.492 -0.860 -1.864
N -0.132 0.343 0.198
C 1.938 -1.061 -1.488
H 0.722 -1.892 -3.719
C 0.035 -1.345 -3.086
N -1.695 0.076 -1.459
H 0.756 -0.388 3.190
C -2.089 -0.372 -2.650
H -1.640 -1.473 -4.439
C -0.135 1.400 2.885
O 0.777 -1.551 1.117
H -0.566 3.346 5.384
N 0.369 0.195 2.467
H 2.229 -0.347 -0.715
N -0.737 2.257 2.090
O 2.216 -2.389 -1.097
C -0.536 2.864 4.419
C -0.446 -0.188 -1.076
C -1.270 -1.113 -3.491
SMILES: O=C(Nc1ncsn1)Nc1ncccc1CO

33
C11H17NO3S
H -1.896 -0.341 3.560
C 0.792 1.010 0.885
C 0.736 1.555 2.309
H 0.038 1.525 0.290
O 1.670 -0.935 -3.644
C -0.608 1.304 2.981
C -0.923 -0.178 3.099
H 1.534 1.116 2.912
H 1.653 -1.383 -2.767
C -1.866 0.088 -2.909
H -1.402 1.792 2.410
O 1.332 -1.768 -1.127
C -0.616 -0.809 -2.895
H 1.591 -2.341 1.312
C 1.706 -1.274 1.472
C -1.525 0.524 -1.467
H -2.803 -0.450 -3.007
O 0.212 0.150 -4.924
N -0.337 -0.351 -1.526
H 0.931 2.627 2.274
H 1.702 -1.077 2.542
H 2.669 -0.968 1.065
H -0.177 -0.686 3.712
H -1.805 0.872 -3.656
S -1.042 -0.998 1.491
H -0.800 -1.885 -2.929
C 0.456 -0.470 -3.924
H -1.271 1.577 -1.358
C 0.580 -0.510 0.784
C 0.541 -0.926 -0.687
H -0.607 1.745 3.980
H 1.764 1.237 0.440
H -2.230 0.231 -0.696
SMILES: C[C@]1(C(=O)N2CC[C@H]2C(=O)O)CCCCS1

33
C11H17NO3S
H 1.207 1.863 1.345
H -1.420 2.124 -1.290
H 0.758 2.675 -0.156
S -1.134 0.301 1.922
H -3.638 1.091 -1.317
H 1.664 -2.254 -1.475
O 0.124 0.203 -1.754
C 2.871 -0.477 -1.547
H -2.238 2.398 0.253
H 2.192 -0.095 1.638
C 0.196 0.118 -0.536
O 3.148 0.618 -1.133
H 3.903 -0.290 -3.085
C -2.353 -0.849 1.243
C 2.024 -1.483 -0.800
H 1.140 -1.466 2.064
C 0.366 2.215 0.750
C -0.582 1.074 0.370
H 3.762 -1.693 0.604
O 3.348 -0.979 -2.697
C -2.837 0.595 -0.768
H 2.550 -2.993 0.725
H -2.776 -1.361 2.107
H -4.159 -0.868 0.095
N 1.003 -0.833 0.008
C 1.733 -1.014 1.277
H -1.835 -1.592 0.632
C 2.709 -1.939 0.519
H -2.388 -0.128 -1.452
H -0.179 2.963 1.325
C -1.788 1.636 -0.388
H -3.944 0.573 1.085
C -3.425 -0.134 0.435
SMILES: C[C@]1(C(=O)N2CC[C@@H]2C(=O)O)CCCCS1